**Bond lengths and angles of ON[C@@H](O[C@@]12CCCN[C@]13NCCC[C@H]3C2)c1ncsn1 (calculated, isolated molecules, atoms numbered as in the SMILES, hydrogens last)**

| bond | length (Å) |
| --- | --- |
| O1-N2 | 1.431 |
| N2-C3 | 1.443 |
| C3-O4 | 1.413 |
| O4-C5 | 1.457 |
| C5-C6 | 1.505 |
| C6-C7 | 1.557 |
| C7-C8 | 1.567 |
| C8-N9 | 1.492 |
| N9-C10 | 1.465 |
| C10-N11 | 1.457 |
| N11-C12 | 1.506 |
| C12-C13 | 1.558 |
| C13-C14 | 1.568 |
| C14-C15 | 1.508 |
| C15-C16 | 1.562 |
| C3-C17 | 1.509 |
| C17:N18 | 1.365 |
| N18:C19 | 1.309 |
| C19:S20 | 1.701 |
| S20:N21 | 1.642 |
| C10-C5 | 1.564 |
| N21:C17 | 1.315 |
| C16-C5 | 1.556 |
| C15-C10 | 1.545 |

| angle | value (degrees) |
| --- | --- |
| O1-N2-C3 | 108.9 |
| N2-C3-O4 | 113.6 |
| N2-C3-C17 | 105.5 |
| O4-C3-C17 | 108.4 |
| C3-O4-C5 | 116.6 |
| O4-C5-C6 | 108.0 |
| O4-C5-C10 | 105.4 |
| O4-C5-C16 | 104.7 |
| C6-C5-C10 | 107.7 |
| C6-C5-C16 | 135.9 |
| C10-C5-C16 | 90.8 |
| C5-C6-C7 | 103.3 |
| C6-C7-C8 | 118.1 |
| C7-C8-N9 | 119.8 |